# Enthalpies of homolysis of C1NC2CSC2O1, calculated (isolated molecules, 298.15 K, from a machine-learned potential, ±1.8 kJ/mol)

bond: radicals formed; enthalpy of homolysis (kJ/mol)
- C-H: [CH]1SC2OCNC12 + [H]; 391.2
- N-H: C1[N]C2CSC2O1 + [H]; 398.6
- C-H: [CH]1NC2CSC2O1 + [H]; 404.0
- C-H: C1N[C]2CSC2O1 + [H]; 416.1
- C-H: C1NC2CS[C]2O1 + [H]; 418.8